Electron affinities of radicals, calculated (gas phase, 298.15 K, ±2 kJ/mol)

radical: anion, electron affinity (kJ/mol)
[C]#Cc1ncc(C)cn1: [C-]#Cc1ncc(C)cn1, 329
[CH2]S(=O)(=O)c1ccc(OC)nc1CC: [CH2-]S(=O)(=O)c1ccc(OC)nc1CC, 239
[O]C(=O)C1(S)COOC1: O=C([O-])C1(S)COOC1, 406
O=C(O)C1([S])COOC1: O=C(O)C1([S-])COOC1, 328
CC[CH]S(=O)(=O)NCCO: CC[CH-]S(=O)(=O)NCCO, 218
CCCS(=O)(=O)[N]CCO: CCCS(=O)(=O)[N-]CCO, 308
[CH2]C(=O)C1CC(S(C)(=O)=O)CO1: [CH2-]C(=O)C1CC(S(C)(=O)=O)CO1, 255
CC(=O)[C]1CC(S(C)(=O)=O)CO1: CC(=O)[C-]1CC(S(C)(=O)=O)CO1, 175
CC(=O)C1C[C](S(C)(=O)=O)CO1: CC(=O)C1C[C-](S(C)(=O)=O)CO1, 232
[CH2]S(=O)(=O)C1COC(C(C)=O)C1: [CH2-]S(=O)(=O)C1COC(C(C)=O)C1, 255
C=CCC(N)(C#N)B([O])O: C=CCC(N)(C#N)B([O-])O, 374